# Bond strengths (computed, isolated molecules, 298.15 K, some bonds left out, machine-learned potential, ±1.9 kJ/mol)

## C#CCc1ccc[nH]1

bond: radicals formed; bond dissociation enthalpy (kJ/mol)
C-H: [C]#CCc1ccc[nH]1 + [H] (hydrogen atom); 557
C-H: C#CCc1cc[c][nH]1 + [H] (hydrogen atom); 501
C-H: C#CCc1[c]cc[nH]1 + [H] (hydrogen atom); 499
C-H: C#CCc1c[c]c[nH]1 + [H] (hydrogen atom); 499
C-C: [C]#C + [CH2]c1ccc[nH]1; 460
C-C: C#C[CH2] + [c]1ccc[nH]1; 414
N-H: C#CCC1=CC=C[N]1 + [H] (hydrogen atom); 386
C-H: C#C[CH]c1ccc[nH]1 + [H] (hydrogen atom); 318

## C#Cc1ccc(C)[nH]1

C-C: [C]#C + Cc1cc[c][nH]1; 620
C-H: C#Cc1[c]cc(C)[nH]1 + [H] (hydrogen atom); 502
C-H: [C]#Cc1ccc(C)[nH]1 + [H] (hydrogen atom); 501
C-H: C#Cc1c[c]c(C)[nH]1 + [H] (hydrogen atom); 500
C-C: C#Cc1cc[c][nH]1 + [CH3] (methyl radical); 466
C-H: C#Cc1ccc([CH2])[nH]1 + [H] (hydrogen atom); 361

## C#Cc1ccc(F)[nH]1

C-C: [C]#C + Fc1cc[c][nH]1; 620
C-F: C#Cc1cc[c][nH]1 + [F] (fluorine atom); 539
C-H: C#Cc1c[c]c(F)[nH]1 + [H] (hydrogen atom); 508
C-H: [C]#Cc1ccc(F)[nH]1 + [H] (hydrogen atom); 506
C-H: C#Cc1[c]cc(F)[nH]1 + [H] (hydrogen atom); 503
N-H: C#CC1=CC=C(F)[N]1 + [H] (hydrogen atom); 352

## C#Cc1ccc(S)[nH]1

C-C: [C]#C + Sc1cc[c][nH]1; 616
C-H: [C]#Cc1ccc(S)[nH]1 + [H] (hydrogen atom); 510
C-H: C#Cc1c[c]c(S)[nH]1 + [H] (hydrogen atom); 503
C-H: C#Cc1[c]cc(S)[nH]1 + [H] (hydrogen atom); 502
C-S: C#Cc1cc[c][nH]1 + [SH] (sulfanyl radical); 399
N-H: C#CC1=CC=C(S)[N]1 + [H] (hydrogen atom); 360
S-H: C#Cc1ccc([S])[nH]1 + [H] (hydrogen atom); 296

## C#Cc1ccc[nH]1

C-C: [C]#C + [c]1ccc[nH]1; 619
C-H: [C]#Cc1ccc[nH]1 + [H] (hydrogen atom); 509
C-H: C#Cc1[c]cc[nH]1 + [H] (hydrogen atom); 502
C-H: C#Cc1cc[c][nH]1 + [H] (hydrogen atom); 501
C-H: C#Cc1c[c]c[nH]1 + [H] (hydrogen atom); 500
N-H: C#CC1=CC=C[N]1 + [H] (hydrogen atom); 389

## C=C(C)c1ccc[nH]1

C-C: C=[C]C + [c]1ccc[nH]1; 514
C-H: C=C(C)c1cc[c][nH]1 + [H] (hydrogen atom); 500
C-H: C=C(C)c1c[c]c[nH]1 + [H] (hydrogen atom); 500
C-H: C=C(C)c1[c]cc[nH]1 + [H] (hydrogen atom); 498
C-H: [CH]=C(C)c1ccc[nH]1 + [H] (hydrogen atom); 466
C-C: C=[C]c1ccc[nH]1 + [CH3] (methyl radical); 398
C-H: [CH2]C(=C)c1ccc[nH]1 + [H] (hydrogen atom); 376
N-H: C=C(C)C1=CC=C[N]1 + [H] (hydrogen atom); 372

## C=CCc1ccc[nH]1

C-H: C=CCc1cc[c][nH]1 + [H] (hydrogen atom); 501
C-H: C=CCc1[c]cc[nH]1 + [H] (hydrogen atom); 499
C-H: C=CCc1c[c]c[nH]1 + [H] (hydrogen atom); 499
C-H: [CH]=CCc1ccc[nH]1 + [H] (hydrogen atom); 465
C-H: C=[C]Cc1ccc[nH]1 + [H] (hydrogen atom); 454
C-C: [CH2]C=C (allyl radical) + [c]1ccc[nH]1; 404
N-H: C=CCC1=CC=C[N]1 + [H] (hydrogen atom); 389
C-C: [CH]=C (vinyl radical) + [CH2]c1ccc[nH]1; 361
C-H: C=C[CH]c1ccc[nH]1 + [H] (hydrogen atom); 329

## C=Cc1ccc(O)[nH]1

C-C: [CH]=C (vinyl radical) + Oc1cc[c][nH]1; 528
C-H: C=Cc1c[c]c(O)[nH]1 + [H] (hydrogen atom); 503
C-H: C=Cc1[c]cc(O)[nH]1 + [H] (hydrogen atom); 499
C-O: C=Cc1cc[c][nH]1 + [OH] (hydroxyl radical); 486
C-H: [CH]=Cc1ccc(O)[nH]1 + [H] (hydrogen atom); 464
C-H: C=[C]c1ccc(O)[nH]1 + [H] (hydrogen atom); 434
N-H: C=CC1=CC=C(O)[N]1 + [H] (hydrogen atom); 317
O-H: C=Cc1ccc([O])[nH]1 + [H] (hydrogen atom); 269